Computed conformers (gas phase, atoms numbered as in the SMILES, hydrogens last, machine-learned potential, ±0.4 kJ/mol)

C=C(CO/C=C/c1ccc(Cl)cc1)[S@](C)=O:

conformer	shape	ΔE (kJ/mol)
1	C1-C2-C3-O4 -29°; C2-C3-O4-C5 -76°; C3-O4-C5-C6 -1°; C5-C6-C7-C8 14°; C1-C2-S14-C15 -121°	0.0
2	C1-C2-C3-O4 -115°; C2-C3-O4-C5 -180°; C3-O4-C5-C6 1°; C5-C6-C7-C8 26°; C1-C2-S14-C15 109°	1.5
3	C1-C2-C3-O4 149°; C2-C3-O4-C5 -73°; C3-O4-C5-C6 -2°; C5-C6-C7-C8 154°; C1-C2-S14-C15 119°	3.6
4	C1-C2-C3-O4 141°; C2-C3-O4-C5 176°; C3-O4-C5-C6 3°; C5-C6-C7-C8 -155°; C1-C2-S14-C15 122°	3.9
5	C1-C2-C3-O4 108°; C2-C3-O4-C5 178°; C3-O4-C5-C6 1°; C5-C6-C7-C8 -157°; C1-C2-S14-C15 -105°	4.3

C=C(CO/C=C\c1ccc(Cl)cc1)[S@](C)=O:

conformer	shape	ΔE (kJ/mol)
1	C1-C2-C3-O4 -118°; C2-C3-O4-C5 68°; C3-O4-C5-C6 -164°; C5-C6-C7-C8 166°; C1-C2-S14-C15 110°	0.0
2	C1-C2-C3-O4 -118°; C2-C3-O4-C5 67°; C3-O4-C5-C6 -166°; C5-C6-C7-C8 -14°; C1-C2-S14-C15 111°	0.0
3	C1-C2-C3-O4 -118°; C2-C3-O4-C5 -170°; C3-O4-C5-C6 -177°; C5-C6-C7-C8 -170°; C1-C2-S14-C15 108°	4.9
4	C1-C2-C3-O4 -115°; C2-C3-O4-C5 -168°; C3-O4-C5-C6 -174°; C5-C6-C7-C8 6°; C1-C2-S14-C15 109°	4.9
5	C1-C2-C3-O4 145°; C2-C3-O4-C5 177°; C3-O4-C5-C6 -156°; C5-C6-C7-C8 167°; C1-C2-S14-C15 122°	6.4

FC(F)(F)c1cncc(S)c1:

conformer	shape	ΔE (kJ/mol)
1	F1-C2-C5-C6 32°; C8-C9-S10-H14 0°	0.0
2	F1-C2-C5-C6 30°; C8-C9-S10-H14 178°	1.2

NC(=O)O[C@H](F)C1(Cl)CCCCC1:

conformer	shape	ΔE (kJ/mol)
1	H14-N1-C2-O3 12°; N1-C2-O4-C5 174°; C2-O4-C5-F6 -95°; O4-C5-C7-Cl8 58°; C5 on C7 axial; Cl8 on C7 equatorial	0.0
2	H14-N1-C2-O3 175°; N1-C2-O4-C5 180°; C2-O4-C5-F6 -90°; O4-C5-C7-Cl8 -68°; C5 on C7 axial; Cl8 on C7 equatorial	4.1
3	H14-N1-C2-O3 166°; N1-C2-O4-C5 176°; C2-O4-C5-F6 -91°; O4-C5-C7-Cl8 -175°; C5 on C7 axial; Cl8 on C7 equatorial	8.4
4	H14-N1-C2-O3 172°; N1-C2-O4-C5 180°; C2-O4-C5-F6 -89°; O4-C5-C7-Cl8 -69°	18.3

C#Cc1nc(C(=O)N([C@H]2CC[C@H](N)NC2)C(C)(C)C)no1:

conformer	shape	ΔE (kJ/mol)
1	N4-C5-C6-O7 -61°; C5-C6-N8-C9 155°; C6-N8-C9-C10 -54°; C11-C12-N13-H29 58°; C6-N8-C16-C17 108°; N8 on C9 equatorial; N13 on C12 equatorial	0.0
2	N4-C5-C6-O7 109°; C5-C6-N8-C9 157°; C6-N8-C9-C10 -54°; C11-C12-N13-H29 58°; C6-N8-C16-C17 -15°; N8 on C9 equatorial; N13 on C12 equatorial	2.2
3	N4-C5-C6-O7 -108°; C5-C6-N8-C9 -157°; C6-N8-C9-C10 -74°; C11-C12-N13-H29 176°; C6-N8-C16-C17 -107°; N8 on C9 equatorial; N13 on C12 equatorial	2.8
4	N4-C5-C6-O7 -48°; C5-C6-N8-C9 -41°; C6-N8-C9-C10 -26°; C11-C12-N13-H29 57°; C6-N8-C16-C17 -44°; N8 on C9 equatorial; N13 on C12 equatorial	3.2
5	N4-C5-C6-O7 80°; C5-C6-N8-C9 -169°; C6-N8-C9-C10 -72°; C11-C12-N13-H29 58°; C6-N8-C16-C17 176°; N8 on C9 equatorial; N13 on C12 equatorial	11.5

S[C@H](Br)CC1CCC1:

conformer	shape	ΔE (kJ/mol)
1	H9-S1-C2-Br3 -61°; S1-C2-C4-C5 -173°; C2-C4-C5-C6 167°	0.0
2	H9-S1-C2-Br3 74°; S1-C2-C4-C5 -170°; C2-C4-C5-C6 168°	0.3
3	H9-S1-C2-Br3 70°; S1-C2-C4-C5 -63°; C2-C4-C5-C6 -169°	1.0
4	H9-S1-C2-Br3 -62°; S1-C2-C4-C5 -65°; C2-C4-C5-C6 -169°	1.2
5	H9-S1-C2-Br3 -66°; S1-C2-C4-C5 58°; C2-C4-C5-C6 -81°	3.1